# Bonds broken and formed (calculated, isolated molecules, 298.15 K, bond dissociation enthalpies in kcal/mol, ±0.6 kcal/mol)

CCCC(CCCc1ccccc1)OC + methane (C) → COC(C)CCCc1ccccc1 + propane (CCC)
Broken: C-C in CCCC(CCCc1ccccc1)OC 84.7, C-H in methane (C) 104.7
Formed: C-C in COC(C)CCCc1ccccc1 86.1, C-H in propane (CCC) 101.4
ΔH = 189.4 - 187.5 = 1.9 kcal/mol

c1cncc(CNc2ccc3c4c(ncc3c2)NCC4)c1 + hydrogen chloride (Cl) → Clc1ncccc1CNc1ccc2c3c(ncc2c1)NCC3 + hydrogen ([H][H])
Broken: C-H in c1cncc(CNc2ccc3c4c(ncc3c2)NCC4)c1 106.4, Cl-H in hydrogen chloride (Cl) 103.0
Formed: C-Cl in Clc1ncccc1CNc1ccc2c3c(ncc2c1)NCC3 93.2, H-H in hydrogen ([H][H]) 104.1
ΔH = 209.4 - 197.3 = 12.1 kcal/mol

C=CC1C=C(C(N)=O)C1 + chloromethane (CCl) → C=CC1C=C(C(C)=O)C1 + NCl
Broken: C-N in C=CC1C=C(C(N)=O)C1 98.1, C-Cl in chloromethane (CCl) 83.6
Formed: C-C in C=CC1C=C(C(C)=O)C1 85.3, N-Cl in NCl 61.3
ΔH = 181.7 - 146.6 = 35.1 kcal/mol

Sc1cc(Cl)ccn1 + chloromethane (CCl) → methane (C) + Sc1cc(Cl)cc(Cl)n1
Broken: H-C in Sc1cc(Cl)ccn1 108.2, C-Cl in chloromethane (CCl) 83.6
Formed: H-C in methane (C) 104.7, C-Cl in Sc1cc(Cl)cc(Cl)n1 92.8
ΔH = 191.8 - 197.5 = -5.7 kcal/mol